Enthalpies of isomers (calculated, gas phase, 298.15 K)

C11H12OS (±1 kJ/mol):

| isomer | relative enthalpy (kJ/mol) |
| --- | --- |
| C=C(/C=C\[S@@](C)=O)c1ccccc1 | 18.9 |
| C=C(/C=C/[S@@](C)=O)c1ccccc1 | 0.0 |

C6H10OS2 (±0.8 kJ/mol):

| isomer | relative enthalpy (kJ/mol) |
| --- | --- |
| C=CO[C@@H](S)/C=C\SC | 0.0 |
| C=CO[C@@H](S)/C=C/SC | 1.6 |

C6H8OS (±1.5 kJ/mol):

| isomer | relative enthalpy (kJ/mol) |
| --- | --- |
| C[C@@H](O)c1cccs1 | 0.0 |
| C#CCC/C(O)=C/S | 179.1 |
| C#C/C(C)=C\[S@@](C)=O | 267.6 |

C5H8N2O (±0.8 kJ/mol):

| isomer | relative enthalpy (kJ/mol) |
| --- | --- |
| N#C[C@@H]1N[C@@H]1CCO | 1.2 |
| N#C[C@@H]1N[C@H]1CCO | 0.0 |

C11H11F3O2 (±3 kJ/mol):

| isomer | relative enthalpy (kJ/mol) |
| --- | --- |
| O=C(O)CCCc1ccc(C(F)(F)F)cc1 | 0.0 |
| Cc1ccc(CC(=O)OCC(F)(F)F)cc1 | 44.4 |
| O=C[C@@H](CCc1ccccc1)OC(F)(F)F | 107.5 |
| O=C[C@@H](COC(F)(F)F)Cc1ccccc1 | 105.7 |
| COC(=O)CCc1ccc(C(F)(F)F)cc1 | 43.4 |

C13H16F3NSi (±3 kJ/mol):

| isomer | relative enthalpy (kJ/mol) |
| --- | --- |
| C[Si](C)(C)/N=C/C=C/c1ccc(C(F)(F)F)cc1 | 3.9 |
| C[Si](C)(C)C[C@@H](C#N)c1ccc(C(F)(F)F)cc1 | 0.0 |